Distorted molecules, computed positions (Å) and forces (eV/Å, ±0.009). Atoms in the order of the SMILES, hydrogens last

# N=C(CC(=O)O)OCC(F)F

Energy above the relaxed shape: 8.798 eV

18
positions, forces
N 1.091 -0.631 -0.403 23.666 -18.222 -17.429
C 0.408 -0.090 0.116 -28.785 22.384 17.560
C -0.318 -0.054 1.506 -1.368 -1.367 4.747
C 0.366 -1.272 2.539 -3.769 6.846 -6.310
O 1.243 -1.867 2.007 1.309 -2.509 2.428
O -0.290 -1.067 3.666 2.799 -3.670 1.581
O -0.495 0.984 -0.479 1.549 0.355 -1.601
C 0.005 1.500 -1.858 0.772 -5.966 4.296
C -0.541 0.476 -2.862 -2.777 -5.256 12.848
F -1.928 0.473 -2.730 0.138 0.397 -0.678
F -0.186 0.741 -3.933 3.086 2.286 -11.888
H 1.434 -1.323 0.195 1.694 -1.876 0.450
H -0.232 0.889 2.259 0.355 -1.717 -2.519
H -1.598 -0.200 1.650 3.824 0.196 -1.376
H 0.199 -1.771 4.178 -1.163 0.792 0.984
H 1.067 1.328 -1.624 -0.046 0.627 -1.384
H -0.293 2.464 -1.907 -1.010 2.892 -0.617
H -0.289 -0.783 -2.494 -0.272 3.806 -1.095

Bond to hydrogen, length, relaxed length, force on H away from its neighbour:
N1–H12 0.977 1.016 2.199
C3–H13 1.210 1.091 -2.881
C3–H14 1.296 1.091 -3.951
O6–H15 0.998 0.966 -0.623
C8–H16 1.101 1.087 -0.436
C8–H17 1.010 1.086 3.088
C9–H18 1.336 1.086 -3.941

# NC/C=C/[C@@H](C=O)[N+](=O)[O-]

Energy above the relaxed shape: 0.355 eV

18
positions, forces
N 2.145 0.401 1.646 -0.323 -0.080 -0.654
C 1.330 1.543 1.199 1.428 -0.698 -0.852
C 0.246 1.121 0.282 -1.103 0.418 -0.078
C -0.139 -0.125 0.026 2.138 -0.954 1.670
C -1.198 -0.444 -0.902 -1.593 -1.157 -0.709
C -0.671 -1.230 -2.094 0.387 1.085 -1.418
O -0.467 -0.672 -3.163 -0.292 -0.708 1.253
N -2.257 -1.339 -0.227 4.489 -3.286 0.803
O -3.348 -0.955 -0.087 -3.051 1.211 0.188
O -1.809 -2.474 0.180 -0.905 2.320 -0.992
H 2.786 0.709 2.354 0.296 -0.013 0.109
H 2.680 0.007 0.863 -0.253 0.353 0.552
H 1.934 2.287 0.651 -0.174 0.008 0.234
H 0.945 2.018 2.073 -0.477 0.414 0.558
H -0.349 1.915 -0.173 0.275 0.044 0.058
H 0.430 -0.967 0.515 -0.830 0.874 -0.656
H -1.766 0.399 -1.250 -0.023 0.456 -0.157
H -0.436 -2.280 -1.929 0.008 -0.288 0.089

Bond to hydrogen, length, relaxed length, force on H away from its neighbour:
N1–H11 1.003 1.010 0.262
N1–H12 1.027 1.011 -0.688
C2–H13 1.104 1.097 -0.206
C2–H14 1.067 1.092 0.814
C3–H15 1.092 1.085 -0.142
C4–H16 1.128 1.081 -1.356
C5–H17 1.074 1.085 0.421
C6–H18 1.089 1.101 0.293